## Computed conformers (gas phase, atoms numbered as in the SMILES, hydrogens last, ±0.1 kcal/mol)

### C(=N/[C@@H]1C[C@H](Cc2nnon2)OCO1)/c1cnc2ccccc2c1

conformer: shape | energy above the lowest (kcal/mol)
- 1: C1-N2-C3-C4 -144°; C4-C5-C6-C7 65°; C5-C6-C7-N8 61°; N2-C1-C15-C16 -41°; N2 on C3 equatorial; C6 on C5 equatorial | 0.00
- 2: C1-N2-C3-C4 157°; C4-C5-C6-C7 65°; C5-C6-C7-N8 63°; N2-C1-C15-C16 36°; N2 on C3 equatorial; C6 on C5 equatorial | 0.85
- 3: C1-N2-C3-C4 102°; C4-C5-C6-C7 -77°; C5-C6-C7-N8 57°; N2-C1-C15-C16 141°; N2 on C3 equatorial; C6 on C5 equatorial | 1.17
- 4: C1-N2-C3-C4 109°; C4-C5-C6-C7 64°; C5-C6-C7-N8 64°; N2-C1-C15-C16 142°; N2 on C3 equatorial; C6 on C5 equatorial | 1.64
- 5: C1-N2-C3-C4 108°; C4-C5-C6-C7 179°; C5-C6-C7-N8 103°; N2-C1-C15-C16 -47°; N2 on C3 equatorial; C6 on C5 equatorial | 1.98

### C(=N\[C@@H]1C[C@@H](Cc2nnon2)OCO1)/c1cnc2ccccc2c1

- 1: C1-N2-C3-C4 -122°; C4-C5-C6-C7 -180°; C5-C6-C7-N8 57°; N2-C1-C15-C16 0°; N2 on C3 axial; C6 on C5 equatorial | 0.00
- 2: C1-N2-C3-C4 144°; C4-C5-C6-C7 180°; C5-C6-C7-N8 57°; N2-C1-C15-C16 1°; N2 on C3 axial; C6 on C5 equatorial | 0.14
- 3: C1-N2-C3-C4 -120°; C4-C5-C6-C7 66°; C5-C6-C7-N8 98°; N2-C1-C15-C16 -1°; N2 on C3 axial; C6 on C5 equatorial | 0.77
- 4: C1-N2-C3-C4 145°; C4-C5-C6-C7 -62°; C5-C6-C7-N8 85°; N2-C1-C15-C16 1°; N2 on C3 axial; C6 on C5 equatorial | 0.87
- 5: C1-N2-C3-C4 -115°; C4-C5-C6-C7 66°; C5-C6-C7-N8 97°; N2-C1-C15-C16 -177°; N2 on C3 axial; C6 on C5 equatorial | 1.19

### C(=N/C1CC1)/N1CS[C@@H]2CCCC[C@@H]2C1

- 1: C1-N2-C3-C4 115°; N2-C1-N6-C7 -6°; S8 on C9 axial; C15 on C14 equatorial | 0.00
- 2: C1-N2-C3-C4 165°; N2-C1-N6-C7 45°; S8 on C9 axial; C15 on C14 equatorial | 0.05
- 3: C1-N2-C3-C4 -122°; N2-C1-N6-C7 -168° | 1.38
- 4: C1-N2-C3-C4 169°; N2-C1-N6-C7 -170°; S8 on C9 axial; C15 on C14 equatorial | 1.50
- 5: C1-N2-C3-C4 -165°; N2-C1-N6-C7 174°; S8 on C9 equatorial; C15 on C14 axial | 2.28

### C(=N/C1CC1)/N1CS[C@@H]2CCCC[C@H]2C1

- 1: C1-N2-C3-C4 168°; N2-C1-N6-C7 -168°; S8 on C9 equatorial; C15 on C14 equatorial | 0.00
- 2: C1-N2-C3-C4 119°; N2-C1-N6-C7 -52°; S8 on C9 equatorial; C15 on C14 equatorial | 0.53
- 3: C1-N2-C3-C4 -178°; N2-C1-N6-C7 1°; S8 on C9 equatorial; C15 on C14 equatorial | 0.98
- 4: C1-N2-C3-C4 106°; N2-C1-N6-C7 159°; S8 on C9 equatorial; C15 on C14 equatorial | 1.25
- 5: C1-N2-C3-C4 123°; N2-C1-N6-C7 168°; S8 on C9 equatorial; C15 on C14 equatorial | 2.04

### C(=N\C1CC1)/N1CS[C@@H]2CCCC[C@@H]2C1

- 1: C1-N2-C3-C4 -144°; N2-C1-N6-C7 8°; S8 on C9 axial; C15 on C14 equatorial | 0.00
- 2: C1-N2-C3-C4 -147°; N2-C1-N6-C7 -155°; S8 on C9 axial; C15 on C14 equatorial | 2.94
- 3: C1-N2-C3-C4 147°; N2-C1-N6-C7 163°; S8 on C9 equatorial; C15 on C14 axial | 3.33
- 4: C1-N2-C3-C4 -147°; N2-C1-N6-C7 11°; S8 on C9 axial; C15 on C14 equatorial | 3.87
- 5: C1-N2-C3-C4 144°; N2-C1-N6-C7 -155° | 4.68

### C(=N\C1CC1)/N1CS[C@@H]2CCCC[C@H]2C1

- 1: C1-N2-C3-C4 -145°; N2-C1-N6-C7 153°; S8 on C9 equatorial; C15 on C14 equatorial | 0.00
- 2: C1-N2-C3-C4 -145°; N2-C1-N6-C7 -13°; S8 on C9 equatorial; C15 on C14 equatorial | 0.87
- 3: C1-N2-C3-C4 -147°; N2-C1-N6-C7 -12°; S8 on C9 equatorial; C15 on C14 equatorial | 0.88
- 4: C1-N2-C3-C4 -33°; N2-C1-N6-C7 155°; S8 on C9 equatorial; C15 on C14 equatorial | 2.15
- 5: C1-N2-C3-C4 -146°; N2-C1-N6-C7 -159°; S8 on C9 equatorial; C15 on C14 equatorial | 2.52